## Calculated isomers (gas phase, 298.15 K)

### C10H10O4 (±0.2 kcal/mol)

| isomer | ΔH relative to the lowest isomer listed (kcal/mol) |
| --- | --- |
| O=C(/C=C\Oc1ccccc1)OCO | 3.3 |
| O=C(/C=C/Oc1ccccc1)OCO | 0.0 |

### C9H13Br (±0.2 kcal/mol)

| isomer | ΔH relative to the lowest isomer listed (kcal/mol) |
| --- | --- |
| Br[C@H]1C[C@H]1/C=C\C1CCC1 | 2.0 |
| Br[C@H]1C[C@H]1/C=C/C1CCC1 | 0.9 |
| Br[C@H]1C[C@@H]1/C=C\C1CCC1 | 0.4 |
| Br[C@H]1C[C@@H]1/C=C/C1CCC1 | 0.0 |

### C5H5F3O2 (±0.5 kcal/mol)

| isomer | ΔH relative to the lowest isomer listed (kcal/mol) |
| --- | --- |
| C=COC(=O)CC(F)(F)F | 0.6 |
| O=CCC(=O)CC(F)(F)F | 0.0 |

### C11H10F3NO3 (±0.3 kcal/mol)

| isomer | ΔH relative to the lowest isomer listed (kcal/mol) |
| --- | --- |
| Nc1ccc([C@H]2COC(=O)[C@H]2OC(F)(F)F)cc1 | 0.8 |
| Nc1ccc([C@H]2COC(=O)[C@@H]2OC(F)(F)F)cc1 | 0.0 |

### C6H6N2O2 (±0.5 kcal/mol)

| isomer | ΔH relative to the lowest isomer listed (kcal/mol) |
| --- | --- |
| N#C/C=C(\C1CC1)[N+](=O)[O-] | 26.1 |
| N#CC1=CCC[C@H]1[N+](=O)[O-] | 0.0 |

### C7H10BrNO (±0.2 kcal/mol)

| isomer | ΔH relative to the lowest isomer listed (kcal/mol) |
| --- | --- |
| C=C[C@H](N/C=C/Br)C(C)=O | 1.1 |
| C=C[C@H](N/C=C\Br)C(C)=O | 0.0 |

### C10H16N6O5S (±0.3 kcal/mol)

| isomer | ΔH relative to the lowest isomer listed (kcal/mol) |
| --- | --- |
| CS(=O)(=O)[C@H](n1nnnc1/C=C/NC[C@H]1CCCO1)[N+](=O)[O-] | 5.3 |
| CS(=O)(=O)[C@H](n1nnnc1/C=C/NC[C@@H]1CCCO1)[N+](=O)[O-] | 4.3 |
| CS(=O)(=O)[C@H](n1nnnc1/C=C\NC[C@@H]1CCCO1)[N+](=O)[O-] | 1.0 |
| CS(=O)(=O)[C@H](n1nnnc1/C=C\NC[C@H]1CCCO1)[N+](=O)[O-] | 0.0 |

### C8H10N2O (±0.2 kcal/mol)

| isomer | ΔH relative to the lowest isomer listed (kcal/mol) |
| --- | --- |
| COc1ccc(/C=N\N)cc1 | 2.4 |
| COc1ccc(/C=N/N)cc1 | 0.0 |